Enthalpies of homolysis (computed, gas phase, 298.15 K, machine-learned potential, ±2 kJ/mol):

**N#Cc1cccc2ccc(N)cc12**

{"bond": "N-H", "radicals_formed": "N#Cc1cccc2ccc([NH])cc12 + [H]", "enthalpy_of_homolysis_kj_per_mol": 382}
{"bond": "C-N", "radicals_formed": "N#Cc1cccc2cc[c]cc12 + [NH2]", "enthalpy_of_homolysis_kj_per_mol": 443}
{"bond": "C-H", "radicals_formed": "N#Cc1cc[c]c2ccc(N)cc12 + [H]", "enthalpy_of_homolysis_kj_per_mol": 473}
{"bond": "C-H", "radicals_formed": "N#Cc1cccc2c[c]c(N)cc12 + [H]", "enthalpy_of_homolysis_kj_per_mol": 474}
{"bond": "C-H", "radicals_formed": "N#Cc1cccc2[c]cc(N)cc12 + [H]", "enthalpy_of_homolysis_kj_per_mol": 474}
{"bond": "C-H", "radicals_formed": "N#Cc1c[c]cc2ccc(N)cc12 + [H]", "enthalpy_of_homolysis_kj_per_mol": 476}
{"bond": "C-H", "radicals_formed": "N#Cc1[c]ccc2ccc(N)cc12 + [H]", "enthalpy_of_homolysis_kj_per_mol": 478}
{"bond": "C-H", "radicals_formed": "N#Cc1cccc2ccc(N)[c]c12 + [H]", "enthalpy_of_homolysis_kj_per_mol": 482}
{"bond": "C-C", "radicals_formed": "[C]#N + Nc1ccc2ccc[c]c2c1", "enthalpy_of_homolysis_kj_per_mol": 568}

**C=CC=CCC(F)(F)F**

{"bond": "C-C", "radicals_formed": "[CH2]C=CC=C + F[C](F)F", "enthalpy_of_homolysis_kj_per_mol": 339}
{"bond": "C-H", "radicals_formed": "C=CC=C[CH]C(F)(F)F + [H]", "enthalpy_of_homolysis_kj_per_mol": 345}
{"bond": "C-H", "radicals_formed": "C=[C]C=CCC(F)(F)F + [H]", "enthalpy_of_homolysis_kj_per_mol": 422}
{"bond": "C-H", "radicals_formed": "C=C[C]=CCC(F)(F)F + [H]", "enthalpy_of_homolysis_kj_per_mol": 429}
{"bond": "C-C", "radicals_formed": "[CH]=CC=C + [CH2]C(F)(F)F", "enthalpy_of_homolysis_kj_per_mol": 438}
{"bond": "C-H", "radicals_formed": "C=CC=[C]CC(F)(F)F + [H]", "enthalpy_of_homolysis_kj_per_mol": 464}
{"bond": "C-H", "radicals_formed": "[CH]=CC=CCC(F)(F)F + [H]", "enthalpy_of_homolysis_kj_per_mol": 468}
{"bond": "C-C", "radicals_formed": "[CH]=C + [CH]=CCC(F)(F)F", "enthalpy_of_homolysis_kj_per_mol": 488}
{"bond": "C-F", "radicals_formed": "C=CC=CC[C](F)F + [F]", "enthalpy_of_homolysis_kj_per_mol": 535}

**CC=C=CCl**

{"bond": "C-Cl", "radicals_formed": "[CH]=C=CC + [Cl]", "enthalpy_of_homolysis_kj_per_mol": 297}
{"bond": "C-C", "radicals_formed": "[CH3] + [CH]=C=CCl", "enthalpy_of_homolysis_kj_per_mol": 330}
{"bond": "C-H", "radicals_formed": "C[C]=C=CCl + [H]", "enthalpy_of_homolysis_kj_per_mol": 358}
{"bond": "C-H", "radicals_formed": "[CH2]C=C=CCl + [H]", "enthalpy_of_homolysis_kj_per_mol": 370}
{"bond": "C-H", "radicals_formed": "CC=C=[C]Cl + [H]", "enthalpy_of_homolysis_kj_per_mol": 395}